Electron affinities of radicals (calculated, isolated molecules, 298.15 K, ±3 kJ/mol)

| radical | anion | electron affinity (kJ/mol) |
| --- | --- | --- |
| FC(F)(F)OC(CCc1nnsn1)C1CC[N]1 | FC(F)(F)OC(CCc1nnsn1)C1CC[N-]1 | 137.8 |